Heats of reaction, calculated (gas phase, 298.15 K, from a machine-learned potential, ±3 kJ/mol)

| reaction | heat of reaction (kJ/mol) |
| --- | --- |
| N#Cc1ccc2ccc(Cl)nc2c1 + nitric acid (O[N+](=O)[O-]) = N#Cc1cc2nc(Cl)ccc2cc1[N+](=O)[O-] + water (O) | -95 |
| CC(C)c1cccc(C(=O)OCCO)c1 = C=COC(=O)c1cccc(C(C)C)c1 + water (O) | 38 |
| COCP(C)C + chlorine (ClCl) = COC(Cl)P(C)C + hydrogen chloride (Cl) | -137 |
| CC(=O)c1ccc(C)cn1 + hydrogen ([H][H]) = Cc1ccc(C(C)O)nc1 | -59 |